Conformers (calculated, isolated molecules, atoms numbered as in the SMILES, hydrogens last, machine-learned potential, ±0.004 eV)

NCCC(=O)OC(=O)CC(N)=O

conformer: shape | ΔE (eV)
1: H13-N1-C2-C3 166°; N1-C2-C3-C4 65°; C2-C3-C4-O5 4°; C3-C4-O6-C7 -149°; C4-O6-C7-O8 27°; hydrogen bond N11-H···O8 2.00 Å | 0.000
2: H13-N1-C2-C3 70°; N1-C2-C3-C4 176°; C2-C3-C4-O5 -6°; C3-C4-O6-C7 169°; C4-O6-C7-O8 138°; hydrogen bond N11-H···O8 2.04 Å | 0.082
3: H13-N1-C2-C3 172°; N1-C2-C3-C4 -177°; C2-C3-C4-O5 5°; C3-C4-O6-C7 -175°; C4-O6-C7-O8 -119°; hydrogen bond N11-H···O5 2.09 Å | 0.093
4: H13-N1-C2-C3 -71°; N1-C2-C3-C4 -179°; C2-C3-C4-O5 -104°; C3-C4-O6-C7 -162°; C4-O6-C7-O8 -162° | 0.101
5: H13-N1-C2-C3 -71°; N1-C2-C3-C4 -177°; C2-C3-C4-O5 22°; C3-C4-O6-C7 -48°; C4-O6-C7-O8 -10°; hydrogen bond N11-H···O8 1.98 Å | 0.110

NCC(=O)CCC(=O)Cc1ccccc1

1: H16-N1-C2-C3 62°; N1-C2-C3-O4 -3°; C2-C3-C5-C6 159°; C3-C5-C6-C7 -82°; C5-C6-C7-O8 -108° | 0.000
2: H16-N1-C2-C3 61°; N1-C2-C3-O4 4°; C2-C3-C5-C6 111°; C3-C5-C6-C7 -72°; C5-C6-C7-O8 -36° | 0.003
3: H16-N1-C2-C3 23°; N1-C2-C3-O4 -13°; C2-C3-C5-C6 148°; C3-C5-C6-C7 -65°; C5-C6-C7-O8 0° | 0.009
4: H16-N1-C2-C3 55°; N1-C2-C3-O4 1°; C2-C3-C5-C6 -145°; C3-C5-C6-C7 61°; C5-C6-C7-O8 4° | 0.017
5: H16-N1-C2-C3 21°; N1-C2-C3-O4 -12°; C2-C3-C5-C6 176°; C3-C5-C6-C7 67°; C5-C6-C7-O8 35° | 0.032